## Bond lengths and angles of CC(C)(C)/C=N\CCC(=O)O, computed (gas phase, atoms numbered as in the SMILES, hydrogens last)

| bond | length (Å) |
| --- | --- |
| C1-C2 | 1.530 |
| C2-C3 | 1.533 |
| C2-C4 | 1.531 |
| C2-C5 | 1.523 |
| C5=N6 | 1.271 |
| N6-C7 | 1.458 |
| C7-C8 | 1.527 |
| C8-C9 | 1.520 |
| C9=O10 | 1.202 |
| C9-O11 | 1.338 |

| angle | value (degrees) |
| --- | --- |
| C1-C2-C3 | 108.4 |
| C1-C2-C4 | 108.3 |
| C1-C2-C5 | 106.8 |
| C3-C2-C4 | 111.0 |
| C3-C2-C5 | 110.0 |
| C4-C2-C5 | 112.1 |
| C2-C5-N6 | 131.4 |
| C5-N6-C7 | 123.9 |
| N6-C7-C8 | 109.2 |
| C7-C8-C9 | 115.3 |
| C8-C9-O10 | 122.5 |
| C8-C9-O11 | 115.9 |
| O10-C9-O11 | 121.6 |